# Isomers (calculated, isolated molecules, 298.15 K, ±0.2 kcal/mol)

## C6H7N3O2

| isomer | relative enthalpy (kcal/mol) |
| --- | --- |
| N#CC[C@@H]1C(=O)N[C@@H]1C(N)=O | 0.8 |
| N#CC[C@@H]1C(=O)N[C@H]1C(N)=O | 0.0 |

## C7H11NOS

| isomer | relative enthalpy (kcal/mol) |
| --- | --- |
| C=C[C@@H]1CS[C@H](C(N)=O)C1 | 1.0 |
| C=C[C@@H]1CS[C@@H](C(N)=O)C1 | 0.0 |